Electron affinities of radicals, calculated (gas phase, 298.15 K, from a machine-learned potential, ±2 kJ/mol)

radical: anion, electron affinity (kJ/mol)
[CH2]S(=O)(=O)c1cccc(C(=O)OC)c1NC(C)=O: [CH2-]S(=O)(=O)c1cccc(C(=O)OC)c1NC(C)=O, 280
COC(=O)c1cccc(S(C)(=O)=O)c1[N]C(C)=O: COC(=O)c1cccc(S(C)(=O)=O)c1[N-]C(C)=O, 334
[CH2]C(=O)Nc1c(C(=O)OC)cccc1S(C)(=O)=O: [CH2-]C(=O)Nc1c(C(=O)OC)cccc1S(C)(=O)=O, 242
COC(=O)[CH]CCCC(=O)O: COC(=O)[CH-]CCCC(=O)O, 167
COC(=O)CCC[CH]C(=O)O: COC(=O)CCC[CH-]C(=O)O, 173
COC(=O)CCCCC([O])=O: COC(=O)CCCCC(=O)[O-], 340
[CH2]C(=O)COC(=O)OCc1ccccc1: [CH2-]C(=O)COC(=O)OCc1ccccc1, 226
CC(=O)[CH]OC(=O)OCc1ccccc1: CC(=O)[CH-]OC(=O)OCc1ccccc1, 205
[NH]Cc1cccc(C(=O)CF)c1: [NH-]Cc1cccc(C(=O)CF)c1, 137
NCc1cccc(C(=O)[CH]F)c1: NCc1cccc(C(=O)[CH-]F)c1, 205
[O]C(=O)c1ccc2nc(F)[nH]c2c1: O=C([O-])c1ccc2nc(F)[nH]c2c1, 360
O=C(O)c1ccc2c(c1)[N]C(F)=N2: O=C(O)c1ccc2nc(F)[n-]c2c1, 368
[C]#Cc1cc([N+](=O)[O-])on1: [C-]#Cc1cc([N+](=O)[O-])on1, 398
N#C[CH]OCO: N#C[CH-]OCO, 139
N#CCOC[O]: N#CCOC[O-], 279
COc1ccc(CC(C[O])CCl)cc1: COc1ccc(CC(C[O-])CCl)cc1, 223
[O]C(=CCl)Cc1ccccc1: [O-]C(=CCl)Cc1ccccc1, 214
[NH]C(=O)C1CC(=O)N(F)C1: [NH-]C(=O)C1CC(=O)N(F)C1, 345
NC(=O)[C]1CC(=O)N(F)C1: NC(=O)[C-]1CC(=O)N(F)C1, 209
NC(=O)C1[CH]C(=O)N(F)C1: NC(=O)C1[CH-]C(=O)N(F)C1, 251